Computed conformers (gas phase, atoms numbered as in the SMILES, hydrogens last, ±0.1 kcal/mol)

CC(=O)CNC(=O)Nc1ccc(N)cc1:

conformer: shape | ΔE (kcal/mol)
1: C1-C2-C4-N5 -167°; C2-C4-N5-C6 79°; C4-N5-C6-O7 21°; N5-C6-N8-C9 18°; C6-N8-C9-C10 55° | 0.00
2: C1-C2-C4-N5 174°; C2-C4-N5-C6 176°; C4-N5-C6-O7 5°; N5-C6-N8-C9 13°; C6-N8-C9-C10 113° | 0.08
3: C1-C2-C4-N5 177°; C2-C4-N5-C6 152°; C4-N5-C6-O7 11°; N5-C6-N8-C9 -9°; C6-N8-C9-C10 72° | 0.22
4: C1-C2-C4-N5 174°; C2-C4-N5-C6 154°; C4-N5-C6-O7 10°; N5-C6-N8-C9 -177°; C6-N8-C9-C10 -8° | 0.56
5: C1-C2-C4-N5 -163°; C2-C4-N5-C6 78°; C4-N5-C6-O7 14°; N5-C6-N8-C9 -179°; C6-N8-C9-C10 -8° | 1.37

CC(=O)CNC(=O)Nc1ccc([N+](=O)[O-])cc1:

1: C1-C2-C4-N5 -174°; C2-C4-N5-C6 -159°; C4-N5-C6-O7 -9°; N5-C6-N8-C9 178°; C6-N8-C9-C10 5° | 0.00
2: C1-C2-C4-N5 -168°; C2-C4-N5-C6 81°; C4-N5-C6-O7 15°; N5-C6-N8-C9 180°; C6-N8-C9-C10 -6° | 1.00
3: C1-C2-C4-N5 -168°; C2-C4-N5-C6 76°; C4-N5-C6-O7 15°; N5-C6-N8-C9 179°; C6-N8-C9-C10 -6° | 1.04
4: C1-C2-C4-N5 -174°; C2-C4-N5-C6 -170°; C4-N5-C6-O7 -7°; N5-C6-N8-C9 -1°; C6-N8-C9-C10 39° | 1.67

CC(=O)CNC(=O)Nc1ccccc1:

1: C1-C2-C4-N5 174°; C2-C4-N5-C6 156°; C4-N5-C6-O7 10°; N5-C6-N8-C9 -177°; C6-N8-C9-C10 176° | 0.00
2: C1-C2-C4-N5 -174°; C2-C4-N5-C6 -172°; C4-N5-C6-O7 -6°; N5-C6-N8-C9 -9°; C6-N8-C9-C10 -130° | 0.41
3: C1-C2-C4-N5 -171°; C2-C4-N5-C6 92°; C4-N5-C6-O7 22°; N5-C6-N8-C9 11°; C6-N8-C9-C10 49° | 0.65
4: C1-C2-C4-N5 164°; C2-C4-N5-C6 -70°; C4-N5-C6-O7 -17°; N5-C6-N8-C9 -7°; C6-N8-C9-C10 -129° | 1.06